**Bond strengths of CC(=O)OC1CCC(C(N)=O)CC1 (computed, isolated molecules, 298.15 K, ±2 kJ/mol)**

bond: radicals formed; bond dissociation enthalpy (kJ/mol)
- C-C: CC(=O)OC1CC[CH]CC1 + N[C]=O; 361.0
- C-O: CC([O])=O + NC(=O)C1CC[CH]CC1; 380.3
- C-H: CC(=O)OC1CC[C](C(N)=O)CC1 + [H]; 387.7
- C-C: [CH3] + NC(=O)C1CCC(O[C]=O)CC1; 392.0
- C-N: CC(=O)OC1CCC([C]=O)CC1 + [NH2]; 412.0
- C-H: CC(=O)OC1C[CH]C(C(N)=O)CC1 + [H]; 413.1
- C-H: [CH2]C(=O)OC1CCC(C(N)=O)CC1 + [H]; 413.1
- C-H: CC(=O)O[C]1CCC(C(N)=O)CC1 + [H]; 417.6
- C-H: CC(=O)OC1[CH]CC(C(N)=O)CC1 + [H]; 417.7
- C-O: C[C]=O + NC(=O)C1CCC([O])CC1; 421.2
- N-H: CC(=O)OC1CCC(C([NH])=O)CC1 + [H]; 467.9